# Bonds broken and formed (computed, isolated molecules, 298.15 K, bond dissociation enthalpies in kJ/mol, from a machine-learned potential, ±1.9 kJ/mol)

COC(=N)CCl + O -> OCCl + COC=N
Broken: C-C in COC(=N)CCl 383.6, O-H in O 496.4
Formed: C-O in OCCl 395.7, C-H in COC=N 424.7
ΔH = 880.0 - 820.4 = 59.6 kJ/mol

NCC(CF)C1CO1 + Br -> NCC(Br)CF + C1CO1
Broken: C-C in NCC(CF)C1CO1 400.1, Br-H in Br 364.7
Formed: C-Br in NCC(Br)CF 301.6, C-H in C1CO1 434.8
ΔH = 764.8 - 736.4 = 28.4 kJ/mol